**Conformers, computed (isolated molecules, atoms numbered as in the SMILES, hydrogens last, ±0.1 kcal/mol)**

C/N=C(\C[Si](C)(C)C)C1CC1:

conformer: shape | ΔE (kcal/mol)
1: N2-C3-C4-Si5 -99°; C3-C4-Si5-C6 178°; N2-C3-C9-C10 -30° | 0.00
2: N2-C3-C4-Si5 100°; C3-C4-Si5-C6 72°; N2-C3-C9-C10 21° | 0.06

C=CCSC(=O)CC1CC1:

1: C1-C2-C3-S4 117°; C2-C3-S4-C5 81°; C3-S4-C5-O6 2°; S4-C5-C7-C8 112°; C5-C7-C8-C9 -153° | 0.00
2: C1-C2-C3-S4 116°; C2-C3-S4-C5 82°; C3-S4-C5-O6 -1°; S4-C5-C7-C8 -112°; C5-C7-C8-C9 152° | 0.09
3: C1-C2-C3-S4 -116°; C2-C3-S4-C5 -80°; C3-S4-C5-O6 -3°; S4-C5-C7-C8 -88°; C5-C7-C8-C9 -147° | 0.30

C1CO[C@H](OC[C@H]2CCC[C@@H]3SCC[C@H]3CO2)C1:

1: O3-C4-O5-C6 65°; C4-O5-C6-C7 -180°; O5-C6-C7-C8 65° | 0.00
2: O3-C4-O5-C6 66°; C4-O5-C6-C7 -170°; O5-C6-C7-C8 67° | 0.11
3: O3-C4-O5-C6 78°; C4-O5-C6-C7 -82°; O5-C6-C7-C8 173° | 0.18
4: O3-C4-O5-C6 65°; C4-O5-C6-C7 -178°; O5-C6-C7-C8 64° | 0.89
5: O3-C4-O5-C6 63°; C4-O5-C6-C7 -174°; O5-C6-C7-C8 -54° | 1.09

C1CO[C@H](OC[C@H]2CCC[C@@H]3SCC[C@@H]3CO2)C1:

1: O3-C4-O5-C6 66°; C4-O5-C6-C7 -178°; O5-C6-C7-C8 67° | 0.00
2: O3-C4-O5-C6 65°; C4-O5-C6-C7 178°; O5-C6-C7-C8 64° | 1.41
3: O3-C4-O5-C6 64°; C4-O5-C6-C7 -90°; O5-C6-C7-C8 -177° | 1.57
4: O3-C4-O5-C6 60°; C4-O5-C6-C7 -89°; O5-C6-C7-C8 -171° | 1.81
5: O3-C4-O5-C6 66°; C4-O5-C6-C7 90°; O5-C6-C7-C8 63° | 2.70

C1CO[C@H](OC[C@@H]2CCC[C@H]3SCC[C@H]3CO2)C1:

1: O3-C4-O5-C6 65°; C4-O5-C6-C7 176°; O5-C6-C7-C8 -64° | 0.00
2: O3-C4-O5-C6 74°; C4-O5-C6-C7 -82°; O5-C6-C7-C8 -55° | 0.36
3: O3-C4-O5-C6 72°; C4-O5-C6-C7 -80°; O5-C6-C7-C8 -52° | 0.86
4: O3-C4-O5-C6 65°; C4-O5-C6-C7 177°; O5-C6-C7-C8 55° | 0.93
5: O3-C4-O5-C6 86°; C4-O5-C6-C7 -65°; O5-C6-C7-C8 -155° | 1.42

O=C(O)[C@H]1CC[C@H]2CCC[C@]2(O[C@H]2Cc3ccoc32)C1:

1: O1-C2-O3-H21 -6°; O1-C2-C4-C5 10°; C10-C11-O12-C13 -55°; C11-O12-C13-C14 106°; C2 on C4 axial; C8 on C7 equatorial; C10 on C11 equatorial; O12 on C11 axial | 0.00
2: O1-C2-O3-H21 5°; O1-C2-C4-C5 -177°; C10-C11-O12-C13 -58°; C11-O12-C13-C14 101°; C2 on C4 axial; C8 on C7 equatorial; C10 on C11 equatorial; O12 on C11 axial | 1.03
3: O1-C2-O3-H21 -6°; O1-C2-C4-C5 -2°; C10-C11-O12-C13 -42°; C11-O12-C13-C14 -167°; C2 on C4 axial; C8 on C7 equatorial; C10 on C11 equatorial; O12 on C11 axial | 1.65
4: O1-C2-O3-H21 1°; O1-C2-C4-C5 -178°; C10-C11-O12-C13 -40°; C11-O12-C13-C14 -164°; C2 on C4 axial; C8 on C7 equatorial; C10 on C11 equatorial; O12 on C11 axial | 3.54
5: O1-C2-O3-H21 0°; O1-C2-C4-C5 10°; C10-C11-O12-C13 -44°; C11-O12-C13-C14 -37°; C2 on C4 axial; C8 on C7 equatorial; C10 on C11 equatorial; O12 on C11 axial | 4.72